# Calculated geometry (isolated molecules, Å, at the energy minimum)

## O/N=C(\Cc1ccco1)c1cccs1, C10H9NO2S

23
O/N=C(\Cc1ccco1)c1cccs1 C10H9NO2S
O 0.939 -2.966 0.773
N 0.936 -2.252 -0.426
C 0.060 -1.313 -0.428
C -0.862 -1.014 0.721
C -0.303 0.050 1.601
C 0.877 0.716 1.633
C 0.797 1.618 2.745
C -0.424 1.428 3.296
O -1.115 0.474 2.610
C -0.008 -0.495 -1.634
C -0.763 0.634 -1.833
C -0.582 1.194 -3.124
C 0.307 0.479 -3.876
S 0.931 -0.870 -3.028
H 1.615 -3.628 0.611
H -1.019 -1.925 1.296
H -1.829 -0.695 0.332
H 1.698 0.579 0.952
H 1.547 2.311 3.083
H -0.935 1.865 4.133
H -1.410 1.055 -1.078
H -1.085 2.081 -3.476
H 0.627 0.674 -4.885

Rotational constants (GHz): 1.050, 0.404, 0.329

## C[N@@]1[C@H](S(C)(=O)=O)[C@@]1(OCC#N)C(F)(F)F, C7H9F3N2O3S

25
C[N@@]1[C@H](S(C)(=O)=O)[C@@]1(OCC#N)C(F)(F)F C7H9F3N2O3S
C -1.622 -0.932 1.682
N -0.938 -0.430 0.492
C -0.455 0.928 0.412
S -0.836 1.849 -1.069
C 0.724 2.574 -1.448
O -1.175 0.931 -2.113
O -1.748 2.885 -0.687
C 0.462 -0.251 0.377
O 1.087 -0.686 -0.786
C 0.371 -1.657 -1.542
C 0.077 -2.861 -0.753
N -0.171 -3.785 -0.105
C 1.423 -0.437 1.538
F 1.618 -1.725 1.795
F 0.968 0.141 2.655
F 2.600 0.114 1.253
H -1.435 -2.001 1.749
H -1.301 -0.442 2.600
H -2.686 -0.767 1.537
H -0.470 1.553 1.299
H 1.040 3.194 -0.613
H 0.564 3.187 -2.333
H 1.435 1.777 -1.650
H 1.029 -1.914 -2.367
H -0.559 -1.243 -1.925

Rotational constants (GHz): 0.694, 0.408, 0.350